**Vibrations, calculated (gas phase, harmonic)**

**CCO[C@H]1CC[C@@H](C(C)(C)CO)c2scnc2CN1C(F)F, C15H24F2N2O2S**

Vibrational wavenumbers, cm⁻¹: 25, 38, 43, 49, 64, 85, 93, 99, 122, 134, 157, 170, 183, 214, 224, 236, 251, 261, 266, 294, 296, 314, 318, 348, 366, 380, 388, 398, 422, 449, 460, 486, 516, 533, 560, 596, 621, 639, 671, 704, 720, 775, 788, 803, 804, 824, 864, 900, 906, 924, 929, 935, 954, 959, 966, 988, 992, 1022, 1034, 1046, 1070, 1086, 1100, 1114, 1119, 1137, 1144, 1166, 1196, 1202, 1219, 1223, 1229, 1255, 1268, 1290, 1295, 1327, 1335, 1341, 1361, 1370, 1374, 1384, 1389, 1390, 1393, 1396, 1401, 1406, 1417, 1422, 1432, 1446, 1455, 1464, 1484, 1490, 1496, 1497, 1501, 1503, 1507, 1519, 1525, 1526, 1535, 1583, 3000, 3023, 3028, 3034, 3038, 3051, 3057, 3078, 3082, 3085, 3097, 3101, 3101, 3101, 3110, 3112, 3118, 3125, 3130, 3130, 3132, 3138, 3227, 3854
Zero-point energy: 10.560 eV
Entropy at 298.15 K (vibrations below 60 cm^-1 counted as 60): 656.3 J/(mol K)
Rotational constants (GHz): 0.362, 0.190, 0.151

**N#CC[C@H](N)O, C3H6N2O**

Vibrational wavenumbers, cm⁻¹: 93, 143, 328, 359, 364, 400, 410, 498, 700, 833, 842, 919, 958, 1070, 1138, 1171, 1269, 1279, 1364, 1427, 1439, 1470, 1672, 2293, 3087, 3110, 3144, 3504, 3601, 3792
Zero-point energy: 2.646 eV
Entropy at 298.15 K (vibrations below 60 cm^-1 counted as 60): 332.5 J/(mol K)
Rotational constants (GHz): 5.765, 2.604, 2.449

**C=CCCN(C=O)CS(C)(=O)=O, C7H13NO3S**

Vibrational wavenumbers, cm⁻¹: 40, 52, 81, 106, 124, 158, 183, 209, 223, 259, 296, 324, 349, 382, 413, 435, 459, 466, 532, 645, 656, 697, 786, 846, 876, 941, 956, 965, 977, 989, 1004, 1025, 1028, 1042, 1143, 1166, 1199, 1253, 1268, 1322, 1327, 1331, 1359, 1366, 1378, 1405, 1428, 1428, 1445, 1452, 1458, 1461, 1492, 1497, 1693, 1744, 3018, 3037, 3049, 3064, 3067, 3097, 3123, 3137, 3140, 3145, 3169, 3190, 3238
Zero-point energy: 5.555 eV
Entropy at 298.15 K (vibrations below 60 cm^-1 counted as 60): 477.4 J/(mol K)
Rotational constants (GHz): 1.067, 0.686, 0.582

**C=C[C@H](O/C=C/c1ccc(Cl)cc1)[C@H]1CO1, C13H13ClO2**

Vibrational wavenumbers, cm⁻¹: 23, 26, 41, 67, 76, 111, 138, 156, 193, 225, 253, 288, 307, 333, 373, 405, 415, 460, 485, 519, 567, 604, 643, 668, 716, 731, 814, 832, 838, 850, 866, 879, 932, 957, 963, 976, 980, 1000, 1009, 1019, 1033, 1039, 1108, 1120, 1123, 1163, 1167, 1181, 1199, 1203, 1244, 1276, 1299, 1320, 1322, 1330, 1336, 1358, 1392, 1435, 1442, 1452, 1531, 1532, 1611, 1645, 1698, 1712, 2994, 3124, 3129, 3158, 3170, 3174, 3181, 3184, 3191, 3210, 3212, 3226, 3260
Zero-point energy: 6.213 eV
Entropy at 298.15 K (vibrations below 60 cm^-1 counted as 60): 527.3 J/(mol K)
Rotational constants (GHz): 1.307, 0.162, 0.150